**Reaction energies, calculated (isolated molecules, 298.15 K, from a machine-learned potential, ±0.7 kcal/mol)**

reaction: type; ΔH (kcal/mol); Gibbs energy of reaction (kcal/mol)
- CN(C)C=CCCO + Br ⇌ CN(C)CC(Br)CCO: addition of hydrogen bromide to the C=C bond; -12.4; -1.6
- CN(C)C=CCCO + Br ⇌ CN(C)C(Br)CCCO: addition of hydrogen bromide to the C=C bond; -18.9; -7.3
- CN(C)C=CCCO + C=CC=C ⇌ CN(C)C1CC=CCC1CCO: Diels-Alder reaction with 1,3-butadiene; -31.8; -15.4
- CN(C)C=CCCO + Cl ⇌ CN(C)C(Cl)CCCO: addition of hydrogen chloride to the C=C bond; -14.6; -3.0
- CN(C)C=CCCO ⇌ CN(C)C=CCC=O + [H][H]: loss of hydrogen from the alcohol; 18.1; 8.9
- CN(C)C=CCCO + O ⇌ CN(C)C(O)CCCO: addition of water to the C=C bond; -11.2; 1.9
- CN(C)C=CCCO + C ⇌ CC=CN(C)C + CCO: exchange of groups with methane; 4.5; 2.3
- CN(C)C=CCCO + C ⇌ CCC=CN(C)C + CO: exchange of groups with methane; 7.6; 5.3
- CC(C)C(=O)O + C ⇌ CC + CCC(=O)O: exchange of groups with methane; 3.3; 2.2
- CC(C)C(=O)O + ClCl ⇌ CC(C)(Cl)C(=O)O + Cl: chlorination of a saturated carbon; -28.4; -27.5
- CC(C)C(=O)O + CN ⇌ CNC(=O)C(C)C + O: condensation of the acid with methylamine; -6.3; -5.9
- CC(C)C(=O)O + CO ⇌ COC(=O)C(C)C + O: esterification with methanol; -4.8; -3.7
- CC(C)C(=O)O + ClCl ⇌ CC(CCl)C(=O)O + Cl: chlorination of a saturated carbon; -27.7; -27.3
- CC(C)C(=O)O ⇌ CCC + O=C=O: loss of carbon dioxide; -5.6; -15.7
- CC(C)CC=CC(=O)CC(C)(C)C + BrBr ⇌ CC(C)CC(Br)C(Br)C(=O)CC(C)(C)C: addition of bromine to the C=C bond; -26.1; -13.8
- CC(C)CC=CC(=O)CC(C)(C)C + O ⇌ CC(C)CCC(O)C(=O)CC(C)(C)C: addition of water to the C=C bond; -9.4; 2.6
- CC(C)CC=CC(=O)CC(C)(C)C + O ⇌ CC(C)CC(O)CC(=O)CC(C)(C)C: addition of water to the C=C bond; -10.5; 1.7
- CC(C)CC=CC(=O)CC(C)(C)C + NO ⇌ CC(C)CC=CC(CC(C)(C)C)=NO + O: oxime formation; -10.7; -8.9
- CC(C)CC=CC(=O)CC(C)(C)C + [H][H] ⇌ CC(C)CCCC(=O)CC(C)(C)C: hydrogenation of the C=C bond; -26.4; -16.9
- CC(C)CC=CC(=O)CC(C)(C)C + C#N ⇌ CC(C)CC=CC(O)(C#N)CC(C)(C)C: addition of hydrogen cyanide to the carbonyl group; -5.4; 6.4
- CC(C)CC=CC(=O)CC(C)(C)C + Cl ⇌ CC(C)CCC(Cl)C(=O)CC(C)(C)C: addition of hydrogen chloride to the C=C bond; -11.0; 0.1
- CC(C)CC=CC(=O)CC(C)(C)C + Cl ⇌ CC(C)CC(Cl)CC(=O)CC(C)(C)C: addition of hydrogen chloride to the C=C bond; -14.3; -3.0
- CCc1nccc(C(=O)O)n1 ⇌ CCc1ncccn1 + O=C=O: loss of carbon dioxide; -4.1; -15.2
- CCc1nccc(C(=O)O)n1 + CO ⇌ CCc1nccc(C(=O)OC)n1 + O: esterification with methanol; -2.1; -1.1
- CCc1nccc(C(=O)O)n1 + ClCl ⇌ CCc1ncc(Cl)c(C(=O)O)n1 + Cl: chlorination of the aromatic ring; -22.8; -22.4
- CCc1nccc(C(=O)O)n1 + ClCl ⇌ O=C(O)c1ccnc(CCCl)n1 + Cl: chlorination of a saturated carbon; -28.2; -27.3
- CCc1nccc(C(=O)O)n1 + ClCl ⇌ CCc1nc(Cl)cc(C(=O)O)n1 + Cl: chlorination of the aromatic ring; -30.1; -29.6
- CCc1nccc(C(=O)O)n1 + C ⇌ CC + Cc1nccc(C(=O)O)n1: exchange of groups with methane; 2.6; 1.3
- CCc1nccc(C(=O)O)n1 + O[N+](=O)[O-] ⇌ CCc1ncc([N+](=O)[O-])c(C(=O)O)n1 + O: nitration of the aromatic ring with nitric acid; -17.6; -16.4
- CCc1nccc(C(=O)O)n1 + CN ⇌ CCc1nccc(C(=O)NC)n1 + O: condensation of the acid with methylamine; -10.3; -10.1